Computed conformers (isolated molecules, atoms numbered as in the SMILES, hydrogens last, from a machine-learned potential, ±0.4 kJ/mol)

O=C(Oc1cccnc1)[C@H]1CC[C@@H]2CCC[C@H]21:

| conformer | shape | energy above the lowest (kJ/mol) |
| --- | --- | --- |
| 1 | O1-C2-O3-C4 -4°; C2-O3-C4-C5 60°; O1-C2-C10-C11 -27° | 0.0 |
| 2 | O1-C2-O3-C4 -2°; C2-O3-C4-C5 -50°; O1-C2-C10-C11 -25° | 1.2 |
| 3 | O1-C2-O3-C4 -3°; C2-O3-C4-C5 -119°; O1-C2-C10-C11 -28° | 1.7 |
| 4 | O1-C2-O3-C4 -1°; C2-O3-C4-C5 112°; O1-C2-C10-C11 -29° | 2.4 |
| 5 | O1-C2-O3-C4 -2°; C2-O3-C4-C5 126°; O1-C2-C10-C11 -26° | 2.4 |

O=C(Oc1cccnc1)[C@H]1CC[C@@H]2CCC[C@@H]21:

| conformer | shape | energy above the lowest (kJ/mol) |
| --- | --- | --- |
| 1 | O1-C2-O3-C4 0°; C2-O3-C4-C5 -58°; O1-C2-C10-C11 -38° | 0.0 |
| 2 | O1-C2-O3-C4 1°; C2-O3-C4-C5 55°; O1-C2-C10-C11 -64° | 0.5 |
| 3 | O1-C2-O3-C4 -2°; C2-O3-C4-C5 122°; O1-C2-C10-C11 -13° | 6.3 |
| 4 | O1-C2-O3-C4 2°; C2-O3-C4-C5 -66°; O1-C2-C10-C11 -103° | 6.5 |
| 5 | O1-C2-O3-C4 1°; C2-O3-C4-C5 109°; O1-C2-C10-C11 -93° | 7.8 |